**Reaction enthalpies from bond strengths, computed (isolated molecules, 298.15 K, bond dissociation enthalpies in kJ/mol, from a machine-learned potential, ±2 kJ/mol)**

C#CCC(=O)c1cccc(C(=O)OC)c1 + O -> CO + C#CCC(=O)c1cccc(C(=O)O)c1: ΔH 21 kJ/mol
  broken: C-O in C#CCC(=O)c1cccc(C(=O)OC)c1 369, O-H in O 496
  formed: C-O in CO 384, O-H in C#CCC(=O)c1cccc(C(=O)O)c1 460

CCc1ccnc(-c2ccccc2)c1 + Cl -> CCc1ccnc(Cl)c1 + c1ccccc1: ΔH 48 kJ/mol
  broken: C-C in CCc1ccnc(-c2ccccc2)c1 477, Cl-H in Cl 431
  formed: C-Cl in CCc1ccnc(Cl)c1 389, C-H in c1ccccc1 471

CC(=O)CC(C)CCl + F -> CC(=O)CC(C)C(F)Cl + [H][H]: ΔH 76 kJ/mol
  broken: C-H in CC(=O)CC(C)CCl 412, F-H in F 570
  formed: C-F in CC(=O)CC(C)C(F)Cl 471, H-H in [H][H] 435

C#CCNS(=O)(=O)CBr + CCl -> C#CC + O=S(=O)(CBr)NCCl: ΔH -19 kJ/mol
  broken: C-C in C#CCNS(=O)(=O)CBr 497, C-Cl in CCl 350
  formed: C-C in C#CC 528, C-Cl in O=S(=O)(CBr)NCCl 338